Calculated tautomers (isolated molecules, 298.15 K, from a machine-learned potential, ±0.02 eV)

tautomer A: tautomer B | ΔH (A to B) (eV) | ΔG (A to B) (eV)
CC(=O)OC(O)C(=O)OCCl: CC(=O)OC(O)=C(O)OCCl | 1.128 | 1.135
CC(=O)OC(O)C(=O)OCCl: C=C(O)OC(=O)C(O)OCCl | 1.185 | 1.243
CC(=O)OC(O)C(=O)OCCl: C=C(O)OC(O)=C(O)OCCl | 2.286 | 2.309
CC(=O)OC(O)C(=O)OCCl: C=C(O)OC(O)C(=O)OCCl | 1.176 | 1.203
CC(=O)OC(O)C(=O)OCF: C=C(O)OC(=O)C(O)OCF | 1.138 | 1.151
CC(=O)OC(O)C(=O)OCF: C=C(O)OC(O)C(=O)OCF | 1.121 | 1.117
CC(=O)OC(O)C(=O)OCF: CC(=O)OC(=O)C(O)OCF | 0.332 | 0.315
CC(=O)OC(O)C(=O)OCF: CC(=O)OC(O)=C(O)OCF | 1.142 | 1.127